Conformers, calculated (isolated molecules, atoms numbered as in the SMILES, hydrogens last, ±0.1 kcal/mol)

C(=C/c1ccccc1)/C=N\c1ccco1

{"conformer": "1", "shape": "C1-C2-C3-C4 144°; C2-C1-C9-N10 169°; C9-N10-C11-C12 174°", "energy_above_the_lowest_kcal_per_mol": 0.00}
{"conformer": "2", "shape": "C1-C2-C3-C4 145°; C2-C1-C9-N10 167°; C9-N10-C11-C12 178°", "energy_above_the_lowest_kcal_per_mol": 0.01}

C(=C\c1ccccc1)/C=N/c1ccco1

{"conformer": "1", "shape": "C1-C2-C3-C4 -179°; C2-C1-C9-N10 180°; C9-N10-C11-C12 180°", "energy_above_the_lowest_kcal_per_mol": 0.00}
{"conformer": "2", "shape": "C1-C2-C3-C4 4°; C2-C1-C9-N10 0°; C9-N10-C11-C12 180°", "energy_above_the_lowest_kcal_per_mol": 2.64}

C(=C/c1ccco1)/C=N/c1ccco1

{"conformer": "1", "shape": "C1-C2-C3-C4 -180°; C2-C1-C8-N9 180°; C8-N9-C10-C11 179°", "energy_above_the_lowest_kcal_per_mol": 0.00}
{"conformer": "2", "shape": "C1-C2-C3-C4 -23°; C2-C1-C8-N9 173°; C8-N9-C10-C11 -179°", "energy_above_the_lowest_kcal_per_mol": 1.25}

C(=C\c1ccco1)/C=N/c1ccco1

{"conformer": "1", "shape": "C1-C2-C3-C4 -180°; C2-C1-C8-N9 180°; C8-N9-C10-C11 180°", "energy_above_the_lowest_kcal_per_mol": 0.00}
{"conformer": "2", "shape": "C1-C2-C3-C4 0°; C2-C1-C8-N9 -180°; C8-N9-C10-C11 -180°", "energy_above_the_lowest_kcal_per_mol": 1.02}
{"conformer": "3", "shape": "C1-C2-C3-C4 180°; C2-C1-C8-N9 0°; C8-N9-C10-C11 -180°", "energy_above_the_lowest_kcal_per_mol": 2.02}

C(/C=C/c1ccco1)=N/c1cccs1

{"conformer": "1", "shape": "N9-C1-C2-C3 176°; C2-C3-C4-C5 179°; C1-N9-C10-C11 -48°", "energy_above_the_lowest_kcal_per_mol": 0.00}
{"conformer": "2", "shape": "N9-C1-C2-C3 178°; C2-C3-C4-C5 2°; C1-N9-C10-C11 164°", "energy_above_the_lowest_kcal_per_mol": 1.05}
{"conformer": "3", "shape": "N9-C1-C2-C3 177°; C2-C3-C4-C5 0°; C1-N9-C10-C11 -50°", "energy_above_the_lowest_kcal_per_mol": 1.10}
{"conformer": "4", "shape": "N9-C1-C2-C3 -179°; C2-C3-C4-C5 -4°; C1-N9-C10-C11 50°", "energy_above_the_lowest_kcal_per_mol": 1.15}
{"conformer": "5", "shape": "N9-C1-C2-C3 21°; C2-C3-C4-C5 -178°; C1-N9-C10-C11 76°", "energy_above_the_lowest_kcal_per_mol": 4.53}

C(=C/c1ccco1)/C=N/c1cccs1

{"conformer": "1", "shape": "C1-C2-C3-C4 178°; C2-C1-C8-N9 -180°; C8-N9-C10-C11 -180°", "energy_above_the_lowest_kcal_per_mol": 0.00}
{"conformer": "2", "shape": "C1-C2-C3-C4 180°; C2-C1-C8-N9 180°; C8-N9-C10-C11 28°", "energy_above_the_lowest_kcal_per_mol": 1.81}